# Calculated electron affinities of radicals (gas phase, 298.15 K, from a machine-learned potential, ±0.5 kcal/mol)

radical: anion, electron affinity (kcal/mol)
- CN(C)c1ncc(C[NH])cn1: CN(C)c1ncc(C[NH-])cn1, 27.8
- [CH2]C(=O)Nc1ncc(C(F)(F)F)cn1: [CH2-]C(=O)Nc1ncc(C(F)(F)F)cn1, 53.3
- CC(=O)[N]c1ncc(C(F)(F)F)cn1: CC(=O)[N-]c1ncc(C(F)(F)F)cn1, 82.3
- [C]#CC1COC(OC)C1: [C-]#CC1COC(OC)C1, 71.6
- [CH2]C(=O)Oc1cccnc1C#N: [CH2-]C(=O)Oc1cccnc1C#N, 63.4
- CC(C[O])OO: CC(C[O-])OO, 64.4
- CC(CO)O[O]: CC(CO)O[O-], 45.4
- COC1[N]CCC(OC(F)(F)F)N1: COC1[N-]CCC(OC(F)(F)F)N1, 39.8